**Calculated conformers (isolated molecules, atoms numbered as in the SMILES, hydrogens last, ±0.1 kcal/mol)**

N#Cc1ccc(C(=O)O)nn1:

conformer,shape,ΔE (kcal/mol)
1,C5-C6-C7-O8 1°; C6-C7-O9-H14 0°; hydrogen bond O9-H···N10 2.02 Å,0.00
2,C5-C6-C7-O8 -1°; C6-C7-O9-H14 -180°,2.89
3,C5-C6-C7-O8 -179°; C6-C7-O9-H14 180°,4.68

C#C[C@H]1CCC[C@H]1C(=O)C[C@H](C)c1ccccc1:

conformer,shape,ΔE (kcal/mol)
1,C6-C7-C8-O9 1°; C7-C8-C10-C11 -169°; C8-C10-C11-C12 -160°; C10-C11-C13-C14 -103°,0.00
2,C6-C7-C8-O9 -6°; C7-C8-C10-C11 165°; C8-C10-C11-C12 -70°; C10-C11-C13-C14 59°,1.21
3,C6-C7-C8-O9 0°; C7-C8-C10-C11 101°; C8-C10-C11-C12 71°; C10-C11-C13-C14 95°,1.25
4,C6-C7-C8-O9 -159°; C7-C8-C10-C11 170°; C8-C10-C11-C12 -71°; C10-C11-C13-C14 -119°,1.96

C#C[C@H]1CCC[C@@H]1C(=O)C[C@H](C)c1ccccc1:

conformer,shape,ΔE (kcal/mol)
1,C6-C7-C8-O9 -98°; C7-C8-C10-C11 -139°; C8-C10-C11-C12 -169°; C10-C11-C13-C14 -98°,0.00
2,C6-C7-C8-O9 -110°; C7-C8-C10-C11 -140°; C8-C10-C11-C12 -168°; C10-C11-C13-C14 80°,0.25
3,C6-C7-C8-O9 -106°; C7-C8-C10-C11 -142°; C8-C10-C11-C12 -168°; C10-C11-C13-C14 -98°,0.27
4,C6-C7-C8-O9 -5°; C7-C8-C10-C11 -107°; C8-C10-C11-C12 -176°; C10-C11-C13-C14 75°,0.75
5,C6-C7-C8-O9 -18°; C7-C8-C10-C11 157°; C8-C10-C11-C12 -67°; C10-C11-C13-C14 63°,1.17

CC(=O)CCC(=O)C(N)=O:

conformer,shape,ΔE (kcal/mol)
1,C1-C2-C4-C5 164°; C2-C4-C5-C6 -66°; C4-C5-C6-O7 -7°; C5-C6-C8-N9 -178°; C6-C8-N9-H18 1°,0.00
2,C1-C2-C4-C5 171°; C2-C4-C5-C6 -67°; C4-C5-C6-O7 -11°; C5-C6-C8-N9 -177°; C6-C8-N9-H18 1°,0.00
3,C1-C2-C4-C5 -179°; C2-C4-C5-C6 -42°; C4-C5-C6-O7 145°; C5-C6-C8-N9 173°; C6-C8-N9-H18 2°,0.86
4,C1-C2-C4-C5 -180°; C2-C4-C5-C6 -180°; C4-C5-C6-O7 0°; C5-C6-C8-N9 180°; C6-C8-N9-H18 179°,1.48
5,C1-C2-C4-C5 180°; C2-C4-C5-C6 180°; C4-C5-C6-O7 -105°; C5-C6-C8-N9 179°; C6-C8-N9-H18 180°,1.76

C=Cc1cncc(C(C)=O)c1:

conformer,shape,ΔE (kcal/mol)
1,C1-C2-C3-C4 -176°; C6-C7-C8-C9 2°,0.00
2,C1-C2-C3-C4 -17°; C6-C7-C8-C9 0°,0.36
3,C1-C2-C3-C4 -177°; C6-C7-C8-C9 -177°,0.86
4,C1-C2-C3-C4 19°; C6-C7-C8-C9 -179°,1.29

O/N=C/n1cnc(OC(F)(F)F)c1:

conformer,shape,ΔE (kcal/mol)
1,H14-O1-N2-C3 180°; N2-C3-N4-C5 180°; N6-C7-O8-C9 -180°; C7-O8-C9-F10 180°,0.00
2,H14-O1-N2-C3 180°; N2-C3-N4-C5 -180°; N6-C7-O8-C9 -35°; C7-O8-C9-F10 -47°,0.32
3,H14-O1-N2-C3 -180°; N2-C3-N4-C5 -180°; N6-C7-O8-C9 -1°; C7-O8-C9-F10 -180°,0.48
4,H14-O1-N2-C3 -180°; N2-C3-N4-C5 0°; N6-C7-O8-C9 -106°; C7-O8-C9-F10 -65°,0.98
5,H14-O1-N2-C3 180°; N2-C3-N4-C5 1°; N6-C7-O8-C9 0°; C7-O8-C9-F10 -180°,1.60